A distorted molecule: calculated positions (bohr) and forces (hartree/bohr, ±0.00018); atoms in the order of the SMILES, hydrogens last

CN(/C=C/C(F)(F)F)CC(=O)O:

Energy above the relaxed shape: 0.0895 hartree

atom x y z Fx Fy Fz
C1 -3.143 -0.640 0.856 -0.0681 -0.0679 0.0698
N2 -1.393 -0.386 -0.988 0.0361 0.0396 -0.0177
C3 1.055 -1.235 -0.380 -0.0104 0.0311 -0.0732
C4 1.664 -3.012 1.238 0.0497 0.0013 -0.0037
C5 4.461 -3.952 1.125 -0.0581 0.0154 0.0702
F6 5.477 -3.537 3.483 0.0069 0.0078 -0.0120
F7 4.255 -6.439 1.081 0.0197 -0.0220 -0.0267
F8 6.007 -2.942 -0.530 -0.0048 -0.0117 -0.0074
C9 -1.717 2.026 -2.250 0.0432 0.0166 -0.0381
C10 -1.220 4.487 -0.721 0.0878 -0.1504 0.1617
O11 -0.245 4.163 1.606 -0.0585 0.0314 -0.1071
O12 -1.263 6.454 -1.927 -0.0228 0.1154 -0.0414
H13 -5.022 -0.155 0.231 -0.0034 0.0161 -0.0005
H14 -2.809 -0.110 2.851 0.0073 0.0198 -0.0136
H15 -3.507 -2.676 1.204 0.0055 -0.0018 -0.0054
H16 2.394 -0.585 -1.939 -0.0118 -0.0103 0.0298
H17 0.478 -3.753 2.708 0.0021 -0.0039 0.0010
H18 -0.251 1.958 -3.928 -0.0310 0.0111 0.0283
H19 -3.610 2.371 -3.022 0.0026 -0.0171 -0.0026
H20 -1.257 7.965 -0.809 0.0080 -0.0203 -0.0114

Bond to hydrogen, length, relaxed length, force on H away from its neighbour:
C1–H13 2.039 2.054 0.0071
C1–H14 2.091 2.066 -0.0068
C1–H15 2.097 2.058 -0.0001
C3–H16 2.155 2.045 -0.0320
C4–H17 2.029 2.038 0.0009
C9–H18 2.229 2.062 -0.0420
C9–H19 2.073 2.061 -0.0043
O12–H20 1.880 1.823 -0.0231